Computed enthalpies of isomers of C4H7ClO2S (isolated molecules, 298.15 K, from a machine-learned potential, ±0.8 kJ/mol)

isomer: enthalpy above the lowest of these (kJ/mol)
CS(=O)(=O)/C=C/CCl: 0
CS(=O)(=O)/C=C\CCl: 10